Tautomers (computed, gas phase, 298.15 K, from a machine-learned potential, ±3 kJ/mol)

tautomer A	tautomer B	ΔH (A to B) (kJ/mol)	ΔG (A to B) (kJ/mol)
COC(O)(Cc1ccc(Cl)cc1)OC(C)=O	C=C(O)OC(O)(Cc1ccc(Cl)cc1)OC	116	116